## Isomers of C9H12F2N4O3S3, computed (gas phase, 298.15 K, from a machine-learned potential, ±0.3 kcal/mol)

| isomer | relative enthalpy (kcal/mol) |
| --- | --- |
| O=S(=O)(Nc1ncon1)[C@@]1(C(F)F)C[C@H]2CNS[C@@H]2CS1 | 2.3 |
| O=S(=O)(Nc1ncon1)[C@@]1(C(F)F)C[C@@H]2CNS[C@@H]2CS1 | 1.2 |
| O=S(=O)(Nc1ncon1)[C@@]1(C(F)F)C[C@@H]2CNS[C@H]2CS1 | 0.5 |
| O=S(=O)(Nc1ncon1)[C@@]1(C(F)F)C[C@H]2CNS[C@H]2CS1 | 0.0 |